Conformers of CC/C=C(/O)CCCl, computed (isolated molecules, atoms numbered as in the SMILES, hydrogens last, ±0.1 kcal/mol):

conformer: shape | energy above the lowest (kcal/mol)
1: C1-C2-C3-C4 -118°; C3-C4-O5-H15 -5°; C3-C4-C6-C7 111°; C4-C6-C7-Cl8 -68° | 0.00
2: C1-C2-C3-C4 -113°; C3-C4-O5-H15 4°; C3-C4-C6-C7 -112°; C4-C6-C7-Cl8 68° | 0.31
3: C1-C2-C3-C4 109°; C3-C4-O5-H15 -2°; C3-C4-C6-C7 106°; C4-C6-C7-Cl8 177° | 0.50
4: C1-C2-C3-C4 106°; C3-C4-O5-H15 -155°; C3-C4-C6-C7 105°; C4-C6-C7-Cl8 69° | 1.97
5: C1-C2-C3-C4 118°; C3-C4-O5-H15 155°; C3-C4-C6-C7 -105°; C4-C6-C7-Cl8 -69° | 1.99